## Conformers, calculated (gas phase, atoms numbered as in the SMILES, hydrogens last, ±0.4 kJ/mol)

### CO[C@H]1CC[C@@H](CN)[C@@H](Cl)C1

conformer	shape	relative energy (kJ/mol)
1	C1-O2-C3-C4 73°; C5-C6-C7-N8 -62°; C6-C7-N8-H23 61°; O2 on C3 equatorial; C7 on C6 axial; Cl10 on C9 equatorial	0.00
2	C1-O2-C3-C4 167°; C5-C6-C7-N8 -146°; C6-C7-N8-H23 59°; O2 on C3 equatorial; C7 on C6 axial; Cl10 on C9 equatorial	1.85
3	C1-O2-C3-C4 166°; C5-C6-C7-N8 71°; C6-C7-N8-H23 -162°; O2 on C3 equatorial; C7 on C6 axial; Cl10 on C9 equatorial	5.95
4	C1-O2-C3-C4 -70°; C5-C6-C7-N8 -61°; C6-C7-N8-H23 61°; O2 on C3 equatorial; C7 on C6 axial; Cl10 on C9 equatorial	8.00
5	C1-O2-C3-C4 -54°; C5-C6-C7-N8 73°; C6-C7-N8-H23 -163°; O2 on C3 equatorial; C7 on C6 axial; Cl10 on C9 equatorial	11.73

### CO[C@H]1CC[C@@H](Cl)C[C@H]1CO

conformer	shape	relative energy (kJ/mol)
1	C1-O2-C3-C4 73°; C8-C9-C10-O11 53°; C9-C10-O11-H26 47°; O2 on C3 axial; Cl7 on C6 equatorial; C10 on C9 equatorial; hydrogen bond O11-H···O2 1.98 Å	0.00
2	C1-O2-C3-C4 83°; C8-C9-C10-O11 -176°; C9-C10-O11-H26 -175°; O2 on C3 axial; Cl7 on C6 equatorial; C10 on C9 equatorial	4.44
3	C1-O2-C3-C4 66°; C8-C9-C10-O11 173°; C9-C10-O11-H26 -79°; O2 on C3 axial; Cl7 on C6 equatorial; C10 on C9 equatorial	4.67
4	C1-O2-C3-C4 70°; C8-C9-C10-O11 -67°; C9-C10-O11-H26 76°; O2 on C3 axial; Cl7 on C6 equatorial; C10 on C9 equatorial	8.25
5	C1-O2-C3-C4 76°; C8-C9-C10-O11 -46°; C9-C10-O11-H26 83°; O2 on C3 equatorial; Cl7 on C6 axial; C10 on C9 axial	16.81

### CO[C@H]1CC[C@@H](Cl)C[C@@H]1CO

conformer	shape	relative energy (kJ/mol)
1	C1-O2-C3-C4 80°; C8-C9-C10-O11 -60°; C9-C10-O11-H26 -175°; O2 on C3 equatorial; Cl7 on C6 axial; C10 on C9 equatorial	0.00
2	C1-O2-C3-C4 -52°; C8-C9-C10-O11 171°; C9-C10-O11-H26 54°; O2 on C3 equatorial; Cl7 on C6 axial; C10 on C9 equatorial; hydrogen bond O11-H···O2 1.98 Å	1.31
3	C1-O2-C3-C4 73°; C8-C9-C10-O11 56°; C9-C10-O11-H26 170°; O2 on C3 equatorial; Cl7 on C6 axial; C10 on C9 equatorial	4.56
4	C1-O2-C3-C4 155°; C8-C9-C10-O11 175°; C9-C10-O11-H26 -178°; O2 on C3 axial; Cl7 on C6 equatorial; C10 on C9 axial	8.37
5	C1-O2-C3-C4 78°; C8-C9-C10-O11 66°; C9-C10-O11-H26 -68°; O2 on C3 axial; Cl7 on C6 equatorial; C10 on C9 axial	12.18